**Computed molecules in contact (isolated molecules, best geometry found, against the relaxed molecules far apart, from a machine-learned potential, ±0.4 kJ/mol)**

pair: binding energy (kJ/mol) | closest contact
C=C=CC(=O)O with acetamide (CC(N)=O): 27 | O···H 2.03 Å
dimethylamine (CNC) with dimethyl ether (COC): 15 | H···O 2.16 Å
C[C@@H](F)B(O)O with dimethylamine (CNC): 33 | H···N 1.83 Å
OC[C@@H](Cl)CF with water (O): 27 | H···O 1.89 Å
Cc1ccc[nH]1 with trimethylamine (CN(C)C): 35 | H···N 1.95 Å
C[C@@H](O)[N+](=O)[O-] with dimethyl sulfide (CSC): 32 | H···S 2.26 Å
CCC1=C[C@@H]1[SiH3] with N-methylacetamide (CNC(C)=O): 25 | H···O 2.31 Å
NCCO[SiH2][SiH3] with c1cnc[nH]1: 43 | N···H 1.96 Å
C=C(C)Br with dimethylamine (CNC): 16 | H···N 2.41 Å
PCC1CC1 with acetonitrile (CC#N): 15 | H···N 2.70 Å
trimethylamine (CN(C)C) with dimethyl sulfoxide (CS(C)=O): 26 | H···O 2.52 Å
CCC(=N)O with OC=O: 79 | N···H 1.63 Å